Geometry of C/C(=C/c1ccc([N+](=O)[O-])cc1)[S@](C)=O, C10H11NO3S, calculated (gas phase, Å, at the energy minimum)

26
C/C(=C/c1ccc([N+](=O)[O-])cc1)[S@](C)=O C10H11NO3S
H 1.7585 -0.2953 -3.3871
C -1.3212 0.5071 -2.2065
O 0.6589 0.9146 -5.1213
H -2.0761 -0.0019 -0.2734
O -1.3654 1.5610 -4.6994
C 0.9385 -0.2352 -2.6894
C -0.0609 -0.7023 -0.5294
H -2.2170 1.0057 -2.5407
H 0.7420 2.6991 2.4049
C 0.0668 -1.3325 0.7997
C 1.0106 -0.7978 -1.4239
H -0.9909 -1.4943 3.8410
H 0.4782 -2.3376 0.8003
C 0.8769 1.6354 2.2245
H 1.3795 1.4698 1.2731
C -0.0481 -1.4953 3.2975
H 1.9105 -1.3155 -1.1212
H 0.6773 -0.9903 3.9362
C -0.2016 -0.7857 1.9917
C -1.2299 -0.0551 -0.9417
S -0.7745 0.9202 2.1434
H 0.2772 -2.5195 3.1287
H 1.4238 1.1795 3.0470
O -1.3637 1.0445 3.4965
C -0.2300 0.4130 -3.0558
N -0.3192 1.0083 -4.3947

Rotational constants (GHz): 1.335, 0.243, 0.228